Reaction enthalpies from bond strengths (computed, gas phase, 298.15 K, bond dissociation enthalpies in kJ/mol, ±2 kJ/mol)

O=[N+]([O-])c1nc(S)cs1 + [H][H] → O=[N+]([O-])c1nccs1 + S
Broken: C-S in O=[N+]([O-])c1nc(S)cs1 376.0, H-H in [H][H] 435.4
Formed: C-H in O=[N+]([O-])c1nccs1 483.1, S-H in S 380.5
ΔH = 811.4 - 863.6 = -52.2 kJ/mol